## Calculated heats of reaction (isolated molecules, 298.15 K, from a machine-learned potential, ±0.6 kcal/mol)

reaction,reaction enthalpy (kcal/mol),Gibbs energy of reaction (kcal/mol)
CN(C)c1cnns1 + chlorine (ClCl) → CN(CCl)c1cnns1 + hydrogen chloride (Cl),-31.0,-30.3
CN(C)c1csnn1 + nitric acid (O[N+](=O)[O-]) → CN(C)c1nnsc1[N+](=O)[O-] + water (O),-19.5,-18.2
CN(C)c1nc(F)no1 + chlorine (ClCl) → CN(CCl)c1nc(F)no1 + hydrogen chloride (Cl),-29.6,-28.6